## Computed enthalpies of isomers of C11H19NOS2 (gas phase, 298.15 K, ±1 kJ/mol)

isomer	enthalpy above the lowest of these (kJ/mol)
C1CS[C@H](O[C@H]2C[C@@H]3CSCC[C@H]3N2)C1	9
C1CS[C@H](O[C@H]2C[C@H]3CSCC[C@H]3N2)C1	8
C1CS[C@H](O[C@H]2C[C@H]3CSCC[C@@H]3N2)C1	7
C1CS[C@H](O[C@H]2C[C@@H]3CSCC[C@@H]3N2)C1	0